**Calculated interaction energies (isolated molecules, molecules kept rigid in the shapes that they have in contact, zero with the same shapes far apart, ±0.004 eV)**

Nc1cnco1 and S, N···S:

| distance (Å) | interaction energy (eV) |
| --- | --- |
| 3.12 | -0.078 |
| 3.32 | -0.153 |
| 3.52 | -0.170 |
| 3.72 | -0.161 |
| 3.92 | -0.141 |
| 4.22 | -0.109 |
| 4.52 | -0.082 |
| 5.02 | -0.051 |
| 5.52 | -0.033 |
| 6.52 | -0.015 |
| 7.52 | -0.008 |
| 9.52 | -0.003 |

[O-][N+]#C[SiH3] and CN(C)C, Si···N:

| distance (Å) | interaction energy (eV) |
| --- | --- |
| 1.86 | -0.203 |
| 2.06 | -0.674 |
| 2.26 | -0.771 |
| 2.46 | -0.721 |
| 2.66 | -0.621 |
| 2.96 | -0.468 |
| 3.26 | -0.338 |
| 3.76 | -0.195 |
| 4.26 | -0.116 |
| 5.26 | -0.047 |
| 6.26 | -0.021 |
| 8.26 | -0.008 |

CCNC(=O)O and N, H···N:

| distance (Å) | interaction energy (eV) |
| --- | --- |
| 1.37 | -0.173 |
| 1.57 | -0.483 |
| 1.77 | -0.550 |
| 1.97 | -0.515 |
| 2.17 | -0.443 |
| 2.47 | -0.329 |
| 2.77 | -0.235 |
| 3.27 | -0.132 |
| 3.77 | -0.074 |
| 4.77 | -0.026 |
| 5.77 | -0.009 |
| 7.77 | -0.001 |

CC(C)=N and Cc1ccccc1, N···C:

| distance (Å) | interaction energy (eV) |
| --- | --- |
| 3.09 | -0.068 |
| 3.29 | -0.137 |
| 3.49 | -0.153 |
| 3.69 | -0.145 |
| 3.89 | -0.127 |
| 4.19 | -0.098 |
| 4.49 | -0.073 |
| 4.99 | -0.045 |
| 5.49 | -0.028 |
| 6.49 | -0.012 |
| 7.49 | -0.006 |
| 9.49 | -0.002 |

N#C[C@@H](N)C[SiH3] and NC=O, Si···O:

| distance (Å) | interaction energy (eV) |
| --- | --- |
| 2.73 | -0.312 |
| 2.93 | -0.401 |
| 3.13 | -0.424 |
| 3.33 | -0.409 |
| 3.53 | -0.373 |
| 3.83 | -0.308 |
| 4.13 | -0.245 |
| 4.63 | -0.164 |
| 5.13 | -0.109 |
| 6.13 | -0.052 |
| 7.13 | -0.027 |
| 9.13 | -0.011 |

NC(=O)CO[SiH3] and CC(N)=O, Si···O:

| distance (Å) | interaction energy (eV) |
| --- | --- |
| 2.69 | -0.400 |
| 2.89 | -0.512 |
| 3.09 | -0.542 |
| 3.29 | -0.521 |
| 3.49 | -0.473 |
| 3.79 | -0.382 |
| 4.09 | -0.292 |
| 4.59 | -0.174 |
| 5.09 | -0.097 |
| 6.09 | -0.023 |
| 7.09 | 0.001 |
| 9.09 | 0.007 |